One bond to hydrogen stretched or pressed: calculated positions (nm) and forces (kJ/mol/nm, ±9); atoms in the order of the SMILES, hydrogens last

molecule,bond,relaxed length (nm),length (nm),"force on H, away from its neighbour (kJ/mol/nm)",energy above the relaxed shape (kJ/mol)
O=C(CO)O/N=C\C(F)(F)F,C7–H15,0.1079,0.1403,-4696,101.9

# O=C(CO)O/N=C\C(F)(F)F

15
positions, forces
O 0.1321 -0.0723 -0.1898 -8 6 15
C 0.0673 -0.0904 -0.0914 8 -2 -20
C 0.0404 -0.2253 -0.0297 23 1 -14
O 0.1067 -0.3257 -0.1010 -13 7 15
O 0.0058 0.0067 -0.0171 -34 -106 74
N 0.0228 0.1344 -0.0720 -73 524 21
C -0.0306 0.2222 0.0030 454 3748 -1605
C -0.1022 0.1977 0.1340 -80 309 85
F -0.0227 0.1408 0.2241 17 0 -50
F -0.1428 0.3147 0.1835 -13 -48 28
F -0.2094 0.1206 0.1185 33 2 -44
H 0.0736 -0.2230 0.0743 -1 -1 2
H -0.0676 -0.2417 -0.0298 -5 -1 3
H 0.1503 -0.2829 -0.1755 -1 1 -6
H -0.0215 0.3549 -0.0415 -308 -4440 1497